Computed enthalpies of isomers of C12H13ClSi (isolated molecules, 298.15 K, from a machine-learned potential, ±1 kJ/mol)

isomer: relative enthalpy (kJ/mol)
[SiH3][C@H]1C=C[C@H](c2ccc(Cl)cc2)C=C1: 1
[SiH3][C@H]1C=C[C@@H](c2ccc(Cl)cc2)C=C1: 0